**Computed conformers (isolated molecules, atoms numbered as in the SMILES, hydrogens last, from a machine-learned potential, ±0.1 kcal/mol)**

**O[C@H](C[SiH3])C1CC1**

conformer: shape | relative energy (kcal/mol)
- 1: H8-O1-C2-C3 170°; O1-C2-C3-Si4 177°; O1-C2-C5-C6 -78° | 0.00
- 2: H8-O1-C2-C3 173°; O1-C2-C3-Si4 51°; O1-C2-C5-C6 -82° | 0.01
- 3: H8-O1-C2-C3 63°; O1-C2-C3-Si4 174°; O1-C2-C5-C6 -72° | 1.29
- 4: H8-O1-C2-C3 -166°; O1-C2-C3-Si4 51°; O1-C2-C5-C6 40° | 1.35
- 5: H8-O1-C2-C3 -169°; O1-C2-C3-Si4 178°; O1-C2-C5-C6 44° | 1.73

**CC(C)C#Cc1cc[nH]c1CN**

- 1: N9-C10-C11-N12 34°; C10-C11-N12-H25 -170° | 0.00
- 2: N9-C10-C11-N12 37°; C10-C11-N12-H25 71° | 0.02
- 3: N9-C10-C11-N12 -109°; C10-C11-N12-H25 -61° | 1.72
- 4: N9-C10-C11-N12 85°; C10-C11-N12-H25 -176° | 4.10
- 5: N9-C10-C11-N12 -85°; C10-C11-N12-H25 58° | 4.12

**C#C[C@]12CCC[C@@H]1OCN2C(=O)O**

- 1: C9-N10-C11-O12 14°; N10-C11-O13-H24 -179° | 0.00
- 2: C9-N10-C11-O12 -166°; N10-C11-O13-H24 178° | 0.56
- 3: C9-N10-C11-O12 20°; N10-C11-O13-H24 17° | 5.41

**CC(=O)NCOC(=O)OCc1ccc(N)cc1**

- 1: C1-C2-N4-C5 169°; C2-N4-C5-O6 -84°; N4-C5-O6-C7 -69°; C5-O6-C7-O8 -9°; O6-C7-O9-C10 -19° | 0.00
- 2: C1-C2-N4-C5 175°; C2-N4-C5-O6 -91°; N4-C5-O6-C7 -67°; C5-O6-C7-O8 -1°; O6-C7-O9-C10 -174° | 0.06
- 3: C1-C2-N4-C5 173°; C2-N4-C5-O6 -92°; N4-C5-O6-C7 -68°; C5-O6-C7-O8 2°; O6-C7-O9-C10 177° | 0.23
- 4: C1-C2-N4-C5 -175°; C2-N4-C5-O6 94°; N4-C5-O6-C7 68°; C5-O6-C7-O8 -1°; O6-C7-O9-C10 179° | 1.18
- 5: C1-C2-N4-C5 -14°; C2-N4-C5-O6 -76°; N4-C5-O6-C7 -72°; C5-O6-C7-O8 -1°; O6-C7-O9-C10 176° | 1.81

**O=C(/C=C(/O)CO)CC1CC1**

- 1: O1-C2-C3-C4 -2°; C3-C4-O5-H13 -180°; C3-C4-C6-O7 -176°; C4-C6-O7-H16 -153°; O1-C2-C8-C9 5°; hydrogen bond O5-H···O7 1.85 Å | 0.00
- 2: O1-C2-C3-C4 -2°; C3-C4-O5-H13 179°; C3-C4-C6-O7 -175°; C4-C6-O7-H16 108°; O1-C2-C8-C9 7°; hydrogen bond O5-H···O7 1.87 Å | 0.01
- 3: O1-C2-C3-C4 -1°; C3-C4-O5-H13 180°; C3-C4-C6-O7 -178°; C4-C6-O7-H16 -177°; O1-C2-C8-C9 -86°; hydrogen bond O5-H···O7 1.85 Å | 0.29
- 4: O1-C2-C3-C4 8°; C3-C4-O5-H13 -1°; C3-C4-C6-O7 -63°; C4-C6-O7-H16 73°; O1-C2-C8-C9 9°; hydrogen bond O7-H···O1 1.90 Å | 1.09

**S[C@]12CCCC[C@H]1CNCCN2**

- 1: H13-S1-C2-C3 -53° | 0.00
- 2: H13-S1-C2-C3 -62°; S1 on C2 equatorial; N12 on C2 axial; C8 on C7 equatorial | 0.40
- 3: H13-S1-C2-C3 170°; S1 on C2 equatorial; N12 on C2 axial; C8 on C7 equatorial | 1.08
- 4: H13-S1-C2-C3 74° | 1.76
- 5: H13-S1-C2-C3 -65° | 2.19